Calculated bond dissociation enthalpies (gas phase, 298.15 K, from a machine-learned potential, ±2 kJ/mol):

C#CCC(=O)c1cccc(CC)c1:

{"bond": "C-H", "radicals_formed": "[C]#CCC(=O)c1cccc(CC)c1 + [H] (hydrogen atom)", "bond_dissociation_enthalpy_kj_per_mol": 559.1}
{"bond": "C-C", "radicals_formed": "[C]#C + [CH2]C(=O)c1cccc(CC)c1", "bond_dissociation_enthalpy_kj_per_mol": 493.4}
{"bond": "C-H", "radicals_formed": "C#CCC(=O)c1cc[c]c(CC)c1 + [H] (hydrogen atom)", "bond_dissociation_enthalpy_kj_per_mol": 471.5}
{"bond": "C-H", "radicals_formed": "C#CCC(=O)c1c[c]cc(CC)c1 + [H] (hydrogen atom)", "bond_dissociation_enthalpy_kj_per_mol": 471.3}
{"bond": "C-H", "radicals_formed": "C#CCC(=O)c1[c]ccc(CC)c1 + [H] (hydrogen atom)", "bond_dissociation_enthalpy_kj_per_mol": 470.7}
{"bond": "C-H", "radicals_formed": "C#CCC(=O)c1[c]c(CC)ccc1 + [H] (hydrogen atom)", "bond_dissociation_enthalpy_kj_per_mol": 467.3}
{"bond": "C-C", "radicals_formed": "C#CCC(=O)c1c[c]ccc1 + [CH2]C (ethyl radical)", "bond_dissociation_enthalpy_kj_per_mol": 429.6}
{"bond": "C-H", "radicals_formed": "C#CCC(=O)c1cccc(C[CH2])c1 + [H] (hydrogen atom)", "bond_dissociation_enthalpy_kj_per_mol": 426.1}
{"bond": "C-C", "radicals_formed": "C#CC[C]=O + CCc1c[c]ccc1", "bond_dissociation_enthalpy_kj_per_mol": 414.0}
{"bond": "C-H", "radicals_formed": "C#CCC(=O)c1cccc([CH]C)c1 + [H] (hydrogen atom)", "bond_dissociation_enthalpy_kj_per_mol": 370.0}
{"bond": "C-H", "radicals_formed": "C#C[CH]C(=O)c1cccc(CC)c1 + [H] (hydrogen atom)", "bond_dissociation_enthalpy_kj_per_mol": 358.2}
{"bond": "C-C", "radicals_formed": "C#CCC(=O)c1cccc([CH2])c1 + [CH3] (methyl radical)", "bond_dissociation_enthalpy_kj_per_mol": 326.1}
{"bond": "C-C", "radicals_formed": "C#C[CH2] + CCc1cccc([C]=O)c1", "bond_dissociation_enthalpy_kj_per_mol": 298.8}

CC(=O)C1CC1 (acetylcyclopropane):

{"bond": "C-H", "radicals_formed": "CC(=O)C1[CH]C1 + [H] (hydrogen atom)", "bond_dissociation_enthalpy_kj_per_mol": 457.7}
{"bond": "C-H", "radicals_formed": "CC(=O)[C]1CC1 + [H] (hydrogen atom)", "bond_dissociation_enthalpy_kj_per_mol": 443.5}
{"bond": "C-H", "radicals_formed": "[CH2]C(=O)C1CC1 + [H] (hydrogen atom)", "bond_dissociation_enthalpy_kj_per_mol": 402.9}
{"bond": "C-C", "radicals_formed": "C[C]=O (acetyl radical) + [CH]1CC1", "bond_dissociation_enthalpy_kj_per_mol": 399.2}
{"bond": "C-C", "radicals_formed": "[CH3] (methyl radical) + O=[C]C1CC1", "bond_dissociation_enthalpy_kj_per_mol": 356.4}

N#CN1CCOC(Cl)C1:

{"bond": "C-N", "radicals_formed": "[C]#N + ClC1C[N]CCO1", "bond_dissociation_enthalpy_kj_per_mol": 455.8}
{"bond": "C-H", "radicals_formed": "N#CN1C[CH]OC(Cl)C1 + [H] (hydrogen atom)", "bond_dissociation_enthalpy_kj_per_mol": 415.8}
{"bond": "C-H", "radicals_formed": "N#CN1CCO[C](Cl)C1 + [H] (hydrogen atom)", "bond_dissociation_enthalpy_kj_per_mol": 405.7}
{"bond": "C-H", "radicals_formed": "N#CN1[CH]COC(Cl)C1 + [H] (hydrogen atom)", "bond_dissociation_enthalpy_kj_per_mol": 400.4}
{"bond": "C-H", "radicals_formed": "N#CN1[CH]C(Cl)OCC1 + [H] (hydrogen atom)", "bond_dissociation_enthalpy_kj_per_mol": 388.5}
{"bond": "C-Cl", "radicals_formed": "N#CN1C[CH]OCC1 + [Cl] (chlorine atom)", "bond_dissociation_enthalpy_kj_per_mol": 350.0}

CON1CCC(F)CC1:

{"bond": "C-F", "radicals_formed": "CON1CC[CH]CC1 + [F] (fluorine atom)", "bond_dissociation_enthalpy_kj_per_mol": 482.2}
{"bond": "C-H", "radicals_formed": "CON1C[CH]C(F)CC1 + [H] (hydrogen atom)", "bond_dissociation_enthalpy_kj_per_mol": 427.0}
{"bond": "C-H", "radicals_formed": "CON1CC[C](F)CC1 + [H] (hydrogen atom)", "bond_dissociation_enthalpy_kj_per_mol": 413.6}
{"bond": "C-H", "radicals_formed": "[CH2]ON1CCC(F)CC1 + [H] (hydrogen atom)", "bond_dissociation_enthalpy_kj_per_mol": 405.7}
{"bond": "C-H", "radicals_formed": "CON1[CH]CC(F)CC1 + [H] (hydrogen atom)", "bond_dissociation_enthalpy_kj_per_mol": 398.9}
{"bond": "N-O", "radicals_formed": "C[O] (methoxy radical) + FC1CC[N]CC1", "bond_dissociation_enthalpy_kj_per_mol": 232.4}
{"bond": "C-O", "radicals_formed": "[CH3] (methyl radical) + [O]N1CCC(F)CC1", "bond_dissociation_enthalpy_kj_per_mol": 226.6}

C=CCCc1cccc(C(F)(F)F)c1:

{"bond": "C-F", "radicals_formed": "C=CCCc1cccc([C](F)F)c1 + [F] (fluorine atom)", "bond_dissociation_enthalpy_kj_per_mol": 500.1}
{"bond": "C-H", "radicals_formed": "C=CCCc1cc[c]c(C(F)(F)F)c1 + [H] (hydrogen atom)", "bond_dissociation_enthalpy_kj_per_mol": 478.4}
{"bond": "C-H", "radicals_formed": "C=CCCc1[c]c(C(F)(F)F)ccc1 + [H] (hydrogen atom)", "bond_dissociation_enthalpy_kj_per_mol": 476.2}
{"bond": "C-H", "radicals_formed": "C=CCCc1c[c]cc(C(F)(F)F)c1 + [H] (hydrogen atom)", "bond_dissociation_enthalpy_kj_per_mol": 473.2}
{"bond": "C-H", "radicals_formed": "C=CCCc1[c]ccc(C(F)(F)F)c1 + [H] (hydrogen atom)", "bond_dissociation_enthalpy_kj_per_mol": 472.1}
{"bond": "C-H", "radicals_formed": "[CH]=CCCc1cccc(C(F)(F)F)c1 + [H] (hydrogen atom)", "bond_dissociation_enthalpy_kj_per_mol": 465.3}
{"bond": "C-C", "radicals_formed": "C=CCCc1c[c]ccc1 + F[C](F)F", "bond_dissociation_enthalpy_kj_per_mol": 463.1}
{"bond": "C-H", "radicals_formed": "C=[C]CCc1cccc(C(F)(F)F)c1 + [H] (hydrogen atom)", "bond_dissociation_enthalpy_kj_per_mol": 451.0}
{"bond": "C-C", "radicals_formed": "[CH2]CC=C + FC(F)(F)c1c[c]ccc1", "bond_dissociation_enthalpy_kj_per_mol": 434.8}
{"bond": "C-C", "radicals_formed": "[CH]=C (vinyl radical) + [CH2]Cc1cccc(C(F)(F)F)c1", "bond_dissociation_enthalpy_kj_per_mol": 422.0}
{"bond": "C-H", "radicals_formed": "C=CC[CH]c1cccc(C(F)(F)F)c1 + [H] (hydrogen atom)", "bond_dissociation_enthalpy_kj_per_mol": 370.0}
{"bond": "C-H", "radicals_formed": "C=C[CH]Cc1cccc(C(F)(F)F)c1 + [H] (hydrogen atom)", "bond_dissociation_enthalpy_kj_per_mol": 359.5}
{"bond": "C-C", "radicals_formed": "[CH2]C=C (allyl radical) + [CH2]c1cccc(C(F)(F)F)c1", "bond_dissociation_enthalpy_kj_per_mol": 264.1}

C=CC1CCN(C(C)C)C1:

{"bond": "C-H", "radicals_formed": "[CH]=CC1CCN(C(C)C)C1 + [H] (hydrogen atom)", "bond_dissociation_enthalpy_kj_per_mol": 465.5}
{"bond": "C-H", "radicals_formed": "C=[C]C1CCN(C(C)C)C1 + [H] (hydrogen atom)", "bond_dissociation_enthalpy_kj_per_mol": 451.8}
{"bond": "C-H", "radicals_formed": "[CH2]C(C)N1CCC(C=C)C1 + [H] (hydrogen atom)", "bond_dissociation_enthalpy_kj_per_mol": 425.9}
{"bond": "C-C", "radicals_formed": "[CH]=C (vinyl radical) + CC(C)N1C[CH]CC1", "bond_dissociation_enthalpy_kj_per_mol": 410.2}
{"bond": "C-H", "radicals_formed": "C=CC1[CH]CN(C(C)C)C1 + [H] (hydrogen atom)", "bond_dissociation_enthalpy_kj_per_mol": 407.6}
{"bond": "C-H", "radicals_formed": "C=CC1CCN([C](C)C)C1 + [H] (hydrogen atom)", "bond_dissociation_enthalpy_kj_per_mol": 381.5}
{"bond": "C-H", "radicals_formed": "C=CC1C[CH]N(C(C)C)C1 + [H] (hydrogen atom)", "bond_dissociation_enthalpy_kj_per_mol": 379.4}
{"bond": "C-H", "radicals_formed": "C=CC1[CH]N(C(C)C)CC1 + [H] (hydrogen atom)", "bond_dissociation_enthalpy_kj_per_mol": 378.1}
{"bond": "C-H", "radicals_formed": "C=C[C]1CCN(C(C)C)C1 + [H] (hydrogen atom)", "bond_dissociation_enthalpy_kj_per_mol": 342.5}
{"bond": "C-C", "radicals_formed": "C=CC1CCN([CH]C)C1 + [CH3] (methyl radical)", "bond_dissociation_enthalpy_kj_per_mol": 342.0}
{"bond": "C-N", "radicals_formed": "C=CC1CC[N]C1 + C[CH]C (isopropyl radical)", "bond_dissociation_enthalpy_kj_per_mol": 321.2}

CNc1ncc(C#N)[nH]1:

{"bond": "C-C", "radicals_formed": "CNc1nc[c][nH]1 + [C]#N", "bond_dissociation_enthalpy_kj_per_mol": 593.1}
{"bond": "C-H", "radicals_formed": "CNc1n[c]c(C#N)[nH]1 + [H] (hydrogen atom)", "bond_dissociation_enthalpy_kj_per_mol": 494.8}
{"bond": "C-N", "radicals_formed": "C[NH] + N#Cc1cn[c][nH]1", "bond_dissociation_enthalpy_kj_per_mol": 456.0}
{"bond": "C-H", "radicals_formed": "[CH2]Nc1ncc(C#N)[nH]1 + [H] (hydrogen atom)", "bond_dissociation_enthalpy_kj_per_mol": 387.5}
{"bond": "N-H", "radicals_formed": "C[N]c1ncc(C#N)[nH]1 + [H] (hydrogen atom)", "bond_dissociation_enthalpy_kj_per_mol": 353.1}
{"bond": "N-H", "radicals_formed": "CNC1=NC=C(C#N)[N]1 + [H] (hydrogen atom)", "bond_dissociation_enthalpy_kj_per_mol": 332.0}
{"bond": "C-N", "radicals_formed": "[CH3] (methyl radical) + N#Cc1cnc([NH])[nH]1", "bond_dissociation_enthalpy_kj_per_mol": 285.5}

Nc1cnccn1:

{"bond": "C-H", "radicals_formed": "Nc1cn[c]cn1 + [H] (hydrogen atom)", "bond_dissociation_enthalpy_kj_per_mol": 457.8}
{"bond": "C-H", "radicals_formed": "Nc1cnc[c]n1 + [H] (hydrogen atom)", "bond_dissociation_enthalpy_kj_per_mol": 450.5}
{"bond": "C-H", "radicals_formed": "Nc1[c]nccn1 + [H] (hydrogen atom)", "bond_dissociation_enthalpy_kj_per_mol": 441.8}
{"bond": "C-N", "radicals_formed": "[NH2] (amino radical) + [c]1cnccn1", "bond_dissociation_enthalpy_kj_per_mol": 439.9}
{"bond": "N-H", "radicals_formed": "[NH]c1cnccn1 + [H] (hydrogen atom)", "bond_dissociation_enthalpy_kj_per_mol": 398.2}